## Tautomers (calculated, isolated molecules, 298.15 K, machine-learned potential, ±3 kJ/mol)

| tautomer A | tautomer B | ΔH (A to B) (kJ/mol) | ΔG (A to B) (kJ/mol) | B at equilibrium (%) |
| --- | --- | --- | --- | --- |
| CC(C)(C)c1cccc(C(O)C=O)c1 | CC(C)(C)c1cccc(C(=O)CO)c1 | -25 | -25 | >99 |
| CC(C)(C)c1cccc(C(O)=CO)c1 | CC(C)(C)c1cccc(C(=O)CO)c1 | -45 | -43 | >99 |
| CC(C)(C)c1cccc(C(O)C=S)c1 | CC(C)(C)c1cccc(C(=O)CS)c1 | -60 | -62 | >99 |
| CC(C)(C)c1cccc(C(O)=CS)c1 | CC(C)(C)c1cccc(C(=O)CS)c1 | -25 | -26 | >99 |
| CC(C)C=C(O)c1cccc(Br)c1 | CC(C)CC(=O)c1cccc(Br)c1 | -46 | -44 | >99 |
| CC(C)C=C(O)c1cccc(C#N)c1 | CC(C)CC(=O)c1cccc(C#N)c1 | -43 | -42 | >99 |
| CC(C)C=C(O)c1cccc(C(F)(F)F)c1 | CC(C)CC(=O)c1cccc(C(F)(F)F)c1 | -45 | -43 | >99 |
| CC(C)C=C(O)c1cccc(C2CC2)c1 | CC(C)CC(=O)c1cccc(C2CC2)c1 | -48 | -48 | >99 |
| CC(C)C=C(O)c1cccc(CN)c1 | CC(C)CC(=O)c1cccc(CN)c1 | -49 | -48 | >99 |
| CC(C)C=C(O)c1cccc(Cl)c1 | CC(C)CC(=O)c1cccc(Cl)c1 | -46 | -44 | >99 |